# Effects of one substituent, calculated (gas phase, 298.15 K, ±0.5 kcal/mol)

## Bond dissociation enthalpy

substituent: molecule, product, bond dissociation enthalpy (kcal/mol)
- aminomethyl: CC#Cc1ccc(CN)[nH]1, CC#Cc1c[c]c(CN)[nH]1 + [H], 119.3
- isopropyl: CC#Cc1ccc(C(C)C)[nH]1, CC#Cc1c[c]c(C(C)C)[nH]1 + [H], 119.3
- allyl: C=CCc1ccc(C#CC)[nH]1, C=CCc1[c]cc(C#CC)[nH]1 + [H], 119.4
- H: CC#Cc1ccc[nH]1, CC#Cc1c[c]c[nH]1 + [H], 119.4
- cyanomethyl: CC#Cc1ccc(CC#N)[nH]1, CC#Cc1c[c]c(CC#N)[nH]1 + [H], 119.6
- chloro: CC#Cc1ccc(Cl)[nH]1, CC#Cc1c[c]c(Cl)[nH]1 + [H], 120.8

- carbamoyl: CCCOC(=O)c1cccc(C(N)=O)c1, CCCOC(=O)c1[c]c(C(N)=O)ccc1 + [H], 111.9
- dimethylamino: CCCOC(=O)c1cccc(N(C)C)c1, CCCOC(=O)c1[c]c(N(C)C)ccc1 + [H], 112.5
- acetyl: CCCOC(=O)c1cccc(C(C)=O)c1, CCCOC(=O)c1[c]c(C(C)=O)ccc1 + [H], 113.1
- phenyl: CCCOC(=O)c1cccc(-c2ccccc2)c1, CCCOC(=O)c1[c]c(-c2ccccc2)ccc1 + [H], 113.4
- ethyl: CCCOC(=O)c1cccc(CC)c1, CCCOC(=O)c1[c]c(CC)ccc1 + [H], 113.4
- aminomethyl: CCCOC(=O)c1cccc(CN)c1, CCCOC(=O)c1[c]c(CN)ccc1 + [H], 113.6
- hydroxymethyl: CCCOC(=O)c1cccc(CO)c1, CCCOC(=O)c1[c]c(CO)ccc1 + [H], 113.7
- methoxy: CCCOC(=O)c1cccc(OC)c1, CCCOC(=O)c1[c]c(OC)ccc1 + [H], 113.8
- mercapto: CCCOC(=O)c1cccc(S)c1, CCCOC(=O)c1[c]c(S)ccc1 + [H], 113.8
- methylthio: CCCOC(=O)c1cccc(SC)c1, CCCOC(=O)c1[c]c(SC)ccc1 + [H], 114.2
- amino: CCCOC(=O)c1cccc(N)c1, CCCOC(=O)c1[c]c(N)ccc1 + [H], 114.3
- formyl: CCCOC(=O)c1cccc(C=O)c1, CCCOC(=O)c1[c]c(C=O)ccc1 + [H], 114.4
- acetoxy: CCCOC(=O)c1cccc(OC(C)=O)c1, CCCOC(=O)c1[c]c(OC(C)=O)ccc1 + [H], 114.4
- acetamido: CCCOC(=O)c1cccc(NC(C)=O)c1, CCCOC(=O)c1[c]c(NC(C)=O)ccc1 + [H], 114.6
- methoxycarbonyl: CCCOC(=O)c1cccc(C(=O)OC)c1, CCCOC(=O)c1[c]c(C(=O)OC)ccc1 + [H], 114.6
- carboxy: CCCOC(=O)c1cccc(C(=O)O)c1, CCCOC(=O)c1[c]c(C(=O)O)ccc1 + [H], 114.8
- bromo: CCCOC(=O)c1cccc(Br)c1, CCCOC(=O)c1[c]c(Br)ccc1 + [H], 114.9
- trifluoromethyl: CCCOC(=O)c1cccc(C(F)(F)F)c1, CCCOC(=O)c1[c]c(C(F)(F)F)ccc1 + [H], 115.1
- cyano: CCCOC(=O)c1cccc(C#N)c1, CCCOC(=O)c1[c]c(C#N)ccc1 + [H], 115.5
- fluoro: CCCOC(=O)c1cccc(F)c1, CCCOC(=O)c1[c]c(F)ccc1 + [H], 116.2

## Deprotonation enthalpy

substituent: molecule, product, deprotonation enthalpy (kcal/mol)
- methylsulfonyl: CS(=O)(=O)COC(=O)C(O)C#N, CS(=O)(=O)COC(=O)[C-](O)C#N, 325.8
- nitro: N#CC(O)C(=O)OC[N+](=O)[O-], N#C[C-](O)C(=O)OC[N+](=O)[O-], 326.7
- carboxy: N#CC(O)C(=O)OCC(=O)O, N#C[C-](O)C(=O)OCC(=O)O, 329.3
- bromo: N#CC(O)C(=O)OCBr, N#C[C-](O)C(=O)OCBr, 329.9
- carbamoyl: N#CC(O)C(=O)OCC(N)=O, N#C[C-](O)C(=O)OCC(N)=O, 330.5
- chloro: N#CC(O)C(=O)OCCl, N#C[C-](O)C(=O)OCCl, 331.2
- fluoro: N#CC(O)C(=O)OCF, N#C[C-](O)C(=O)OCF, 332.6
- acetamido: CC(=O)NCOC(=O)C(O)C#N, CC(=O)NCOC(=O)[C-](O)C#N, 332.9
- acetyl: CC(=O)COC(=O)C(O)C#N, CC(=O)COC(=O)[C-](O)C#N, 332.9
- mercapto: N#CC(O)C(=O)OCS, N#C[C-](O)C(=O)OCS, 334.5
- methylthio: CSCOC(=O)C(O)C#N, CSCOC(=O)[C-](O)C#N, 336.5
- methoxy: COCOC(=O)C(O)C#N, COCOC(=O)[C-](O)C#N, 336.6
- methoxycarbonyl: COC(=O)COC(=O)C(O)C#N, COC(=O)COC(=O)[C-](O)C#N, 338.2
- phenyl: N#CC(O)C(=O)OCc1ccccc1, N#C[C-](O)C(=O)OCc1ccccc1, 338.9
- amino: N#CC(O)C(=O)OCN, N#C[C-](O)C(=O)OCN, 340.5
- isopropyl: CC(C)COC(=O)C(O)C#N, CC(C)COC(=O)[C-](O)C#N, 340.6
- dimethylamino: CN(C)COC(=O)C(O)C#N, CN(C)COC(=O)[C-](O)C#N, 341.0
- methyl: CCOC(=O)C(O)C#N, CCOC(=O)[C-](O)C#N, 341.3
- vinyl: C=CCOC(=O)C(O)C#N, C=CCOC(=O)[C-](O)C#N, 342.6
- ethyl: CCCOC(=O)C(O)C#N, CCCOC(=O)[C-](O)C#N, 344.5